Bonds broken and formed (computed, gas phase, 298.15 K, bond dissociation enthalpies in kJ/mol, from a machine-learned potential, ±2 kJ/mol)

COC(=O)c1cc(C2CC2)[nH]n1 + [H][H] -> O=C(O)c1cc(C2CC2)[nH]n1 + C
Broken: O-C in COC(=O)c1cc(C2CC2)[nH]n1 366.4, H-H in [H][H] 435.4
Formed: O-H in O=C(O)c1cc(C2CC2)[nH]n1 462.3, C-H in C 438.0
ΔH = 801.8 - 900.3 = -98.5 kJ/mol

COC(=O)c1cc(F)n[nH]1 + Cl -> Fc1cc(Cl)[nH]n1 + COC=O
Broken: C-C in COC(=O)c1cc(F)n[nH]1 479.9, Cl-H in Cl 431.1
Formed: C-Cl in Fc1cc(Cl)[nH]n1 419.6, C-H in COC=O 415.9
ΔH = 911.0 - 835.5 = 75.5 kJ/mol